## Bonds broken and formed (computed, isolated molecules, 298.15 K, bond dissociation enthalpies in kcal/mol, from a machine-learned potential, ±0.5 kcal/mol)

N#CCC(N)CCF + methane, C → CCF + CC(N)CC#N; broken C-C in N#CCC(N)CCF 92.9, C-H in methane, C 104.7; formed C-C in CCF 92.8, C-H in CC(N)CC#N 102.6; ΔH 197.6 - 195.4 = 2.2 kcal/mol